# Bond dissociation enthalpies (computed, isolated molecules, 298.15 K, some bonds left out, ±0.5 kcal/mol)

## FC(F)(F)C1CN(C(F)(F)F)CCO1

| bond | radicals formed | bond dissociation enthalpy (kcal/mol) |
| --- | --- | --- |
| C-F | [F] (fluorine atom) + F[C](F)C1CN(C(F)(F)F)CCO1 | 127.1 |
| C-F | F[C](F)N1CCOC(C(F)(F)F)C1 + [F] (fluorine atom) | 125.3 |
| C-H | FC(F)(F)C1CN(C(F)(F)F)C[CH]O1 + [H] (hydrogen atom) | 98.4 |
| C-H | FC(F)(F)[C]1CN(C(F)(F)F)CCO1 + [H] (hydrogen atom) | 97.1 |
| C-H | FC(F)(F)C1CN(C(F)(F)F)[CH]CO1 + [H] (hydrogen atom) | 96.8 |
| C-H | FC(F)(F)C1[CH]N(C(F)(F)F)CCO1 + [H] (hydrogen atom) | 96.8 |
| C-N | FC(F)(F)C1C[N]CCO1 + F[C](F)F | 96.3 |
| C-C | F[C](F)F + FC(F)(F)N1C[CH]OCC1 | 95.4 |

## COCCC(C)C(F)(F)F

| bond | radicals formed | bond dissociation enthalpy (kcal/mol) |
| --- | --- | --- |
| C-F | COCCC(C)[C](F)F + [F] (fluorine atom) | 127.6 |
| C-H | [CH2]C(CCOC)C(F)(F)F + [H] (hydrogen atom) | 102.6 |
| C-H | COC[CH]C(C)C(F)(F)F + [H] (hydrogen atom) | 100.8 |
| C-C | C[CH]CCOC + F[C](F)F | 100.6 |
| C-H | COCC[C](C)C(F)(F)F + [H] (hydrogen atom) | 98.9 |
| C-H | [CH2]OCCC(C)C(F)(F)F + [H] (hydrogen atom) | 97.3 |
| C-H | CO[CH]CC(C)C(F)(F)F + [H] (hydrogen atom) | 94.9 |
| C-C | COCC[CH]C(F)(F)F + [CH3] (methyl radical) | 91.3 |
| C-C | [CH2]COC + C[CH]C(F)(F)F | 91.2 |
| C-C | [CH2]OC + [CH2]C(C)C(F)(F)F | 87.7 |
| C-O | C[O] (methoxy radical) + [CH2]CC(C)C(F)(F)F | 86.2 |
| C-O | [CH3] (methyl radical) + CC(CC[O])C(F)(F)F | 84.6 |

## CC(C)CC(C)(C)C

| bond | radicals formed | bond dissociation enthalpy (kcal/mol) |
| --- | --- | --- |
| C-H | [CH2]C(C)(C)CC(C)C + [H] (hydrogen atom) | 101.1 |
| C-H | [CH2]C(C)CC(C)(C)C + [H] (hydrogen atom) | 101.1 |
| C-H | CC(C)[CH]C(C)(C)C + [H] (hydrogen atom) | 97.6 |
| C-H | C[C](C)CC(C)(C)C + [H] (hydrogen atom) | 94.4 |
| C-C | [CH3] (methyl radical) + C[CH]CC(C)(C)C | 85.6 |
| C-C | C[CH]C (isopropyl radical) + [CH2]C(C)(C)C | 85.1 |
| C-C | C[C](C)CC(C)C + [CH3] (methyl radical) | 84.5 |
| C-C | [CH2]C(C)C + C[C](C)C (tert-butyl radical) | 83.7 |

## FC(F)(F)N1CC1Cl

| bond | radicals formed | bond dissociation enthalpy (kcal/mol) |
| --- | --- | --- |
| C-F | [F] (fluorine atom) + F[C](F)N1CC1Cl | 125.8 |
| C-H | FC(F)(F)N1[CH]C1Cl + [H] (hydrogen atom) | 107.6 |
| C-H | FC(F)(F)N1C[C]1Cl + [H] (hydrogen atom) | 105.6 |
| C-N | F[C](F)F + ClC1C[N]1 | 93.9 |
| C-Cl | FC(F)(F)N1[CH]C1 + [Cl] (chlorine atom) | 89.0 |

## Fc1ccccc1 (fluorobenzene)

| bond | radicals formed | bond dissociation enthalpy (kcal/mol) |
| --- | --- | --- |
| C-F | [F] (fluorine atom) + [c]1ccccc1 (phenyl radical) | 126.6 |
| C-H | Fc1[c]cccc1 + [H] (hydrogen atom) | 115.2 |
| C-H | Fc1cc[c]cc1 + [H] (hydrogen atom) | 113.7 |
| C-H | Fc1c[c]ccc1 + [H] (hydrogen atom) | 112.9 |

## O=[N+]([O-])C1CN(C2CC2)CCO1

| bond | radicals formed | bond dissociation enthalpy (kcal/mol) |
| --- | --- | --- |
| C-H | O=[N+]([O-])C1CN(C2[CH]C2)CCO1 + [H] (hydrogen atom) | 109.7 |
| C-H | O=[N+]([O-])C1CN([C]2CC2)CCO1 + [H] (hydrogen atom) | 100.6 |
| C-H | O=[N+]([O-])C1CN(C2CC2)C[CH]O1 + [H] (hydrogen atom) | 98.8 |
| C-H | O=[N+]([O-])C1CN(C2CC2)[CH]CO1 + [H] (hydrogen atom) | 94.3 |
| C-N | O=[N+]([O-])C1C[N]CCO1 + [CH]1CC1 | 93.7 |
| C-N | O=[N+][O-] + [CH]1CN(C2CC2)CCO1 | 60.9 |